**Enthalpies of isomers (computed, gas phase, 298.15 K)**

C5H5BN2O4 (±0.5 kcal/mol)

isomer: relative enthalpy (kcal/mol)
N#C[C@H]1C(=O)NC(=O)[C@@H]1B(O)O: 0.0
O=C(O)c1ccnc(B(O)O)n1: 10.1
O=[N+]([O-])c1cccc(B(O)O)n1: 78.7
O=[N+]([O-])c1ncccc1B(O)O: 81.1
O=[N+]([O-])c1cccnc1B(O)O: 84.5

C13H22F3N5O2S (±0.3 kcal/mol)

N[C@H]1[C@H](/N=N/[C@@H]2CCNS2)CCN[C@]2(O)[C@@H]1COC[C@@H]2C(F)(F)F: 0.0
N[C@H]1[C@H](/N=N/[C@@H]2CCNS2)CCN[C@@]2(O)[C@H]1COC[C@@H]2C(F)(F)F: 1.7
N[C@H]1[C@H](/N=N/[C@H]2CCNS2)CCN[C@]2(O)[C@@H]1COC[C@@H]2C(F)(F)F: 4.2

C8H16BNO4 (±0.2 kcal/mol)

CCO[C@H]1CC[C@@H](B(O)OC(N)=O)C1: 0.0
CCO[C@H]1CC[C@H](B(O)OC(N)=O)C1: 3.1

C19H20N2O (±0.9 kcal/mol)

O=C(Nc1ccc2c(c1)CCC2)N1CCCc2ccccc21: 0.0
O=C(Nc1ccccc1)[C@H]1c2ccccc2C[C@@H]2NCC[C@H]12: 6.3
C=C[C@]12CC[C@@]1(C(=O)Nc1cccc3ccccc13)CCN2: 38.4
C#Cc1ccc(/C=N/[C@H]2CCC[C@@H](OC)C2)cc1C(=C)C#N: 92.7

C6H13FN2O (±0.2 kcal/mol)

N[C@H]1CNC[C@]1(F)CCO: 0.0
N[C@H]1CNC[C@@]1(F)CCO: 3.6

C6H14N2O (±0.19 kcal/mol)

C/N=C(\CCO)N(C)C: 0.0
C/N=C(/CCO)N(C)C: 1.5

C12H13NO2 (±0.2 kcal/mol)

Cc1ccc([C@H]2C(=O)NC(=O)[C@@H]2C)cc1: 0.0
Cc1ccc([C@H]2C(=O)NC(=O)[C@H]2C)cc1: 1.3

C17H22N4O2 (±0.3 kcal/mol)

COC(=O)c1cccc2[nH]cc(N(C)[C@H]3CN[C@H]4NCC[C@H]43)c12: 0.0
COC(=O)c1cccc2[nH]cc(N(C)[C@H]3CN[C@@H]4NCC[C@@H]43)c12: 0.8
COC(=O)c1cccc2[nH]cc(N(C)[C@H]3CN[C@@H]4NCC[C@H]43)c12: 15.3